Computed enthalpies of isomers (isolated molecules, 298.15 K, from a machine-learned potential, ±1.3 kJ/mol)

C15H18BrN3O2S

isomer                                           ΔH relative to the lowest isomer listed (kJ/mol)
Cc1ccc2nnccc2c1O[C@@]1(Br)[C@@H](CN)S[C@@H]1CCO  0.0
Cc1ccc2nnccc2c1O[C@@]1(Br)[C@H](CCO)S[C@@H]1CN   6.8
Cc1ccc2nnccc2c1O[C@@]1(Br)[C@H](CN)S[C@H]1CCO    8.5
Cc1ccc2nnccc2c1O[C@]1(Br)[C@H](CCO)S[C@@H]1CN    21.9

C9H10FNO

isomer                     ΔH relative to the lowest isomer listed (kJ/mol)
O=CN(CF)Cc1ccccc1          0.0
CN(C)C(=O)c1ccccc1F        9.5
CN(C)c1ccc(C=O)c(F)c1      69.0
COc1cc(C2CC2)cc(F)n1       94.5
Nc1ccc(CO/C=C\F)cc1        127.1
Cc1ccc(C/C(F)=N/O)cc1      147.5
FC[C@@H]1N[C@H]1Oc1ccccc1  161.1
Fc1ccc(N2CCCO2)cc1         205.9

C19H26N2O

isomer                                             ΔH relative to the lowest isomer listed (kJ/mol)
CC[C@@H]1CCC[C@H]2CCC[C@]21C(=O)c1cnc2c(c1)CCN2    0.0
CC[C@@H]1CCC[C@@H]2CCC[C@@]21C(=O)c1cnc2c(c1)CCN2  3.2
CC[C@@H]1CCC[C@H]2CCC[C@@]21C(=O)c1cnc2c(c1)CCN2   13.0
CC[C@@H]1CCC[C@@H]2CCC[C@]21C(=O)c1cnc2c(c1)CCN2   14.2